Bond lengths and angles (calculated, isolated molecules, atoms numbered as in the SMILES, hydrogens last)

COC/C=N\OC(=O)CCOC:

bond	length (Å)
C1-O2	1.410
O2-C3	1.405
C3-C4	1.493
C4=N5	1.273
N5-O6	1.421
O6-C7	1.371
C7=O8	1.193
C7-C9	1.503
C9-C10	1.511
C10-O11	1.409
O11-C12	1.409
C1-H13	1.085
C1-H14	1.094
C1-H15	1.094
C3-H16	1.096
C3-H17	1.097
C4-H18	1.082
C9-H19	1.090
C9-H20	1.090
C10-H21	1.095
C10-H22	1.095
C12-H23	1.094
C12-H24	1.086
C12-H25	1.094

angle	value (degrees)
C1-O2-C3	111.3
O2-C3-C4	107.5
C3-C4-N5	126.7
C4-N5-O6	108.2
N5-O6-C7	112.6
O6-C7-O8	125.0
O6-C7-C9	108.7
O8-C7-C9	126.3
C7-C9-C10	111.3
C9-C10-O11	107.4
C10-O11-C12	111.2

CC(=O)BCC(C)C:

bond	length (Å)
C1-C2	1.499
C2=O3	1.228
C2-B4	1.574
B4-C5	1.556
C5-C6	1.530
C6-C7	1.525
C6-C8	1.523
C1-H9	1.091
C1-H10	1.088
C1-H11	1.091
B4-H12	1.192
C5-H13	1.107
C5-H14	1.094
C6-H15	1.096
C7-H16	1.089
C7-H17	1.090
C7-H18	1.092
C8-H19	1.090
C8-H20	1.092
C8-H21	1.090

angle	value (degrees)
C1-C2-O3	122.0
C1-C2-B4	127.7
O3-C2-B4	110.3
C2-B4-C5	121.8
B4-C5-C6	119.2
C5-C6-C7	110.4
C5-C6-C8	111.1
C7-C6-C8	110.5

CN(c1ccncc1)[C@H]1C[C@H](CN[C@@H]2CS2)S[C@@H]2NCN[C@@H]21:

bond	length (Å)
C1-N2	1.447
N2-C3	1.380
C3:C4	1.403
C4:C5	1.387
C5:N6	1.334
N6:C7	1.338
C7:C8	1.384
N2-C9	1.454
C9-C10	1.526
C10-C11	1.527
C11-C12	1.535
C12-N13	1.460
N13-C14	1.415
C14-C15	1.468
C15-S16	1.822
C11-S17	1.824
S17-C18	1.808
C18-N19	1.464
N19-C20	1.469
C20-N21	1.483
N21-C22	1.460
C8:C3	1.408
C22-C9	1.531
S16-C14	1.855
C22-C18	1.539
C1-H23	1.095
C1-H24	1.088
C1-H25	1.088
C4-H26	1.078
C5-H27	1.083
C7-H28	1.083
C8-H29	1.080
C9-H30	1.085
C10-H31	1.092
C10-H32	1.093
C11-H33	1.091
C12-H34	1.096
C12-H35	1.093
N13-H36	1.017
C14-H37	1.082
C15-H38	1.082
C15-H39	1.080
C18-H40	1.093
N19-H41	1.014
C20-H42	1.090
C20-H43	1.090
N21-H44	1.010
C22-H45	1.091

angle	value (degrees)
C1-N2-C3	118.0
C1-N2-C9	116.2
C3-N2-C9	119.6
N2-C3-C4	121.7
N2-C3-C8	122.8
C4-C3-C8	115.5
C3-C4-C5	119.7
C4-C5-N6	125.1
C5-N6-C7	114.9
N6-C7-C8	125.1
C7-C8-C3	119.6
N2-C9-C10	112.4
N2-C9-C22	112.4
C10-C9-C22	110.3

N[C@]12CCC[C@H](O)[C@]1(O[C@H]1CC[C@@H]3CC[C@H]3N1)CCCCN2:

bond	length (Å)
N1-C2	1.458
C2-C3	1.538
C3-C4	1.521
C4-C5	1.521
C5-C6	1.517
C6-O7	1.431
C6-C8	1.553
C8-O9	1.439
O9-C10	1.414
C10-C11	1.537
C11-C12	1.540
C12-C13	1.507
C13-C14	1.546
C14-C15	1.562
C15-C16	1.538
C16-N17	1.447
C8-C18	1.529
C18-C19	1.532
C19-C20	1.522
C20-C21	1.534
C21-N22	1.459
C8-C2	1.568
N17-C10	1.470
N22-C2	1.456
C16-C13	1.513
N1-H23	1.011
N1-H24	1.014
C3-H25	1.091
C3-H26	1.092
C4-H27	1.092
C4-H28	1.091
C5-H29	1.090
C5-H30	1.089
C6-H31	1.094
O7-H32	0.959
C10-H33	1.100
C11-H34	1.092
C11-H35	1.089
C12-H36	1.093
C12-H37	1.091
C13-H38	1.094
C14-H39	1.086
C14-H40	1.090
C15-H41	1.087
C15-H42	1.089
C16-H43	1.104
N17-H44	1.013
C18-H45	1.092
C18-H46	1.096
C19-H47	1.093
C19-H48	1.092
C20-H49	1.093
C20-H50	1.089
C21-H51	1.091
C21-H52	1.091
N22-H53	1.010

angle	value (degrees)
N1-C2-C3	112.4
N1-C2-C8	109.3
N1-C2-N22	107.5
C3-C2-C8	109.1
C3-C2-N22	106.3
C8-C2-N22	112.3
C2-C3-C4	113.1
C3-C4-C5	110.3
C4-C5-C6	111.6
C5-C6-O7	106.4
C5-C6-C8	112.8
O7-C6-C8	112.3
C6-C8-O9	108.2
C6-C8-C18	109.8